**Deprotonation enthalpies, computed (isolated molecules, 298.15 K, from a machine-learned potential, ±0.6 kcal/mol)**

**O=C(O)C(c1ccccc1)C(F)F**

ion formed: atom; deprotonation enthalpy (kcal/mol)
O=C([O-])C(c1ccccc1)C(F)F: O; 332.2
O=C(O)[C-](c1ccccc1)C(F)F: C; 340.4

**O=C(O)C(c1ccccc1)c1ccc(F)cc1**

O=C([O-])C(c1ccccc1)c1ccc(F)cc1: O; 334.1
O=C(O)[C-](c1ccccc1)c1ccc(F)cc1: C; 345.2

**O=C(O)CCc1ccccc1**

O=C([O-])CCc1ccccc1: O; 342.2
O=C(O)[CH-]Cc1ccccc1: C; 363.9

**O=CC(OC(F)(F)F)c1ccccc1**

O=C[C-](OC(F)(F)F)c1ccccc1: C; 336.3